Computed bonds broken and formed (isolated molecules, 298.15 K, bond dissociation enthalpies in kJ/mol, ±2 kJ/mol)

CC(=O)ONCC(C)(C)C + hydrogen chloride (Cl) → chloromethane (CCl) + CC(=O)ONCC(C)C: ΔH 39 kJ/mol
  broken: C-C in CC(=O)ONCC(C)(C)C 361, Cl-H in hydrogen chloride (Cl) 431
  formed: C-Cl in chloromethane (CCl) 350, C-H in CC(=O)ONCC(C)C 403